## Geometry and vibrations, calculated (gas phase, Å, at the energy minimum)

### O=Cc1cccc2cc(Br)[nH]c12, C9H6BrNO

18
O=Cc1cccc2cc(Br)[nH]c12 C9H6BrNO
O -2.7523 -1.1948 -0.8900
C -2.5755 -0.1870 -0.2292
C -1.2567 0.3103 0.1493
C -1.1037 1.4676 0.9065
C 0.1650 1.9366 1.2670
C 1.3127 1.2592 0.8799
C 1.1969 0.0916 0.1162
C 2.1349 -0.8343 -0.4483
C 1.3861 -1.7733 -1.0969
Br 1.9410 -3.2628 -2.0599
N 0.0460 -1.5012 -0.9770
C -0.0920 -0.3627 -0.2375
H -3.4322 0.4114 0.1224
H -1.9881 2.0088 1.2173
H 0.2499 2.8391 1.8543
H 2.2868 1.6321 1.1651
H 3.2079 -0.8138 -0.3880
H -0.7267 -2.0266 -1.3512

Vibrational wavenumbers, cm⁻¹: 95, 119, 129, 201, 235, 289, 293, 301, 432, 465, 491, 552, 587, 595, 652, 655, 728, 757, 776, 813, 889, 921, 948, 982, 1020, 1064, 1077, 1118, 1191, 1201, 1260, 1317, 1344, 1372, 1411, 1436, 1478, 1518, 1548, 1638, 1655, 1723, 2958, 3178, 3190, 3208, 3271, 3638
Zero-point energy: 339.2 kJ/mol
Entropy at 298.15 K (vibrations below 60 cm^-1 counted as 60): 412.0 J/(mol K)
Rotational constants (GHz): 1.372, 0.401, 0.310

### O=Cc1cccc2cc(C(=O)O)[nH]c12, C10H7NO3

21
O=Cc1cccc2cc(C(=O)O)[nH]c12 C10H7NO3
O -0.8286 -2.8229 -1.3664
C -0.3100 -2.9209 -0.2701
C 0.1395 -1.7754 0.5173
C 0.7225 -1.9418 1.7658
C 1.1525 -0.8452 2.5294
C 1.0098 0.4472 2.0555
C 0.4256 0.6559 0.7972
C 0.1261 1.8136 0.0191
C -0.4553 1.3612 -1.1394
C -0.9711 2.0822 -2.3011
O -1.4679 1.5454 -3.2608
O -0.8325 3.4148 -2.1841
N -0.5319 -0.0115 -1.1229
C -0.0033 -0.4616 0.0431
H -0.1520 -3.9095 0.1924
H 0.8430 -2.9454 2.1535
H 1.5996 -1.0165 3.4975
H 1.3426 1.2876 2.6489
H 0.3065 2.8446 0.2663
H -1.2011 3.7934 -2.9917
H -0.9141 -0.5952 -1.8497

Vibrational wavenumbers, cm⁻¹: 70, 92, 114, 133, 194, 207, 271, 305, 336, 385, 450, 500, 555, 556, 579, 594, 615, 634, 670, 688, 758, 759, 777, 803, 846, 892, 927, 984, 986, 1019, 1065, 1076, 1123, 1178, 1193, 1216, 1264, 1322, 1350, 1375, 1411, 1420, 1463, 1482, 1534, 1581, 1636, 1657, 1728, 1794, 2954, 3177, 3191, 3210, 3269, 3628, 3780
Zero-point energy: 405.4 kJ/mol
Entropy at 298.15 K (vibrations below 60 cm^-1 counted as 60): 434.1 J/(mol K)
Rotational constants (GHz): 1.241, 0.513, 0.363

### O=Cc1cccc2cc(C3CC3)[nH]c12, C12H11NO

25
O=Cc1cccc2cc(C3CC3)[nH]c12 C12H11NO
O 0.6010 -1.6656 2.9848
C 1.7014 -1.2854 2.6237
C 1.9297 -0.4583 1.4453
C 3.2124 -0.0544 1.0823
C 3.4296 0.7388 -0.0490
C 2.3684 1.1458 -0.8481
C 1.0667 0.7575 -0.5153
C -0.2300 0.9796 -1.0837
C -1.1386 0.3329 -0.2875
C -2.6027 0.2216 -0.3936
C -3.2050 -1.0120 -1.0249
C -3.2526 0.3054 -1.7426
N -0.4664 -0.2814 0.7521
C 0.8680 -0.0391 0.6344
H 2.6038 -1.5624 3.1945
H 4.0502 -0.3659 1.6929
H 4.4359 1.0380 -0.3037
H 2.5509 1.7592 -1.7200
H -0.4661 1.5559 -1.9612
H -3.1578 0.6443 0.4337
H -2.5157 -1.7555 -1.3948
H -4.1192 -1.3963 -0.6000
H -4.2004 0.8156 -1.8089
H -2.6038 0.4277 -2.5959
H -0.8597 -0.8462 1.4858

Vibrational wavenumbers, cm⁻¹: 34, 83, 124, 130, 196, 199, 221, 302, 342, 377, 430, 483, 515, 556, 582, 597, 598, 664, 698, 746, 759, 778, 802, 816, 837, 887, 904, 919, 947, 978, 996, 1020, 1057, 1067, 1077, 1084, 1092, 1130, 1172, 1196, 1201, 1209, 1230, 1258, 1319, 1338, 1373, 1410, 1421, 1438, 1472, 1492, 1514, 1529, 1609, 1641, 1655, 1721, 2951, 3150, 3154, 3159, 3175, 3186, 3206, 3239, 3252, 3256, 3639
Zero-point energy: 529.9 kJ/mol
Entropy at 298.15 K (vibrations below 60 cm^-1 counted as 60): 439.7 J/(mol K)
Rotational constants (GHz): 1.266, 0.495, 0.366